## Bonds broken and formed (computed, gas phase, 298.15 K, bond dissociation enthalpies in kcal/mol, from a machine-learned potential, ±0.5 kcal/mol)

CC(C)C1CCCC(F)N1 + OO → CC(O)C1CCCC(F)N1 + CO; broken C-C in CC(C)C1CCCC(F)N1 87.4, O-O in OO 50.1; formed C-O in CC(O)C1CCCC(F)N1 96.2, C-O in CO 91.8; ΔH 137.5 - 188.0 = -50.5 kcal/mol